Calculated bond dissociation enthalpy by substituent (gas phase, 298.15 K, ±3 kJ/mol)

substituent: molecule, product, bond dissociation enthalpy (kJ/mol)
carboxy: O=C(O)C(c1ccccc1)c1ccc(F)cc1, O=C(O)[C](c1ccccc1)c1ccc(F)cc1 + [H], 340
methoxycarbonyl: COC(=O)C(c1ccccc1)c1ccc(F)cc1, COC(=O)[C](c1ccccc1)c1ccc(F)cc1 + [H], 342
H: Fc1ccc(Cc2ccccc2)cc1, Fc1ccc([CH]c2ccccc2)cc1 + [H], 348
acetoxy: CC(=O)OC(c1ccccc1)c1ccc(F)cc1, CC(=O)O[C](c1ccccc1)c1ccc(F)cc1 + [H], 354
fluoromethyl: FCC(c1ccccc1)c1ccc(F)cc1, FC[C](c1ccccc1)c1ccc(F)cc1 + [H], 354
methylsulfonyl: CS(=O)(=O)C(c1ccccc1)c1ccc(F)cc1, CS(=O)(=O)[C](c1ccccc1)c1ccc(F)cc1 + [H], 366

bromo: C#CCC(C)CBr, C#CC[CH]CBr + [CH3], 365
tert-butyl: C#CCC(C)CC(C)(C)C, C#CC[CH]CC(C)(C)C + [CH3], 366
aminomethyl: C#CCC(C)CCN, C#CC[CH]CCN + [CH3], 372
dimethylamino: C#CCC(C)CN(C)C, C#CC[CH]CN(C)C + [CH3], 375
ethyl: C#CCC(C)CCC, C#CC[CH]CCC + [CH3], 376
nitro: C#CCC(C)C[N+](=O)[O-], C#CC[CH]C[N+](=O)[O-] + [CH3], 376
cyclopropyl: C#CCC(C)CC1CC1, C#CC[CH]CC1CC1 + [CH3], 377
acetyl: C#CCC(C)CC(C)=O, C#CC[CH]CC(C)=O + [CH3], 378
carbamoyl: C#CCC(C)CC(N)=O, C#CC[CH]CC(N)=O + [CH3], 379
hydroxy: C#CCC(C)CO, C#CC[CH]CO + [CH3], 379
vinyl: C#CCC(C)CC=C, C#CC[CH]CC=C + [CH3], 379
acetoxy: C#CCC(C)COC(C)=O, C#CC[CH]COC(C)=O + [CH3], 380

dimethylamino: CN(C)CC(=O)c1cccc(C(N)=O)c1, CN(C)C[C]=O + NC(=O)c1c[c]ccc1, 405
bromo: NC(=O)c1cccc(C(=O)CBr)c1, NC(=O)c1c[c]ccc1 + O=[C]CBr, 408
vinyl: C=CCC(=O)c1cccc(C(N)=O)c1, C=CC[C]=O + NC(=O)c1c[c]ccc1, 411
cyclopropyl: NC(=O)c1cccc(C(=O)CC2CC2)c1, NC(=O)c1c[c]ccc1 + O=[C]CC1CC1, 411
methyl: CCC(=O)c1cccc(C(N)=O)c1, CC[C]=O + NC(=O)c1c[c]ccc1, 412
aminomethyl: NCCC(=O)c1cccc(C(N)=O)c1, NCC[C]=O + NC(=O)c1c[c]ccc1, 413
methylthio: CSCC(=O)c1cccc(C(N)=O)c1, CSC[C]=O + NC(=O)c1c[c]ccc1, 414
acetoxy: CC(=O)OCC(=O)c1cccc(C(N)=O)c1, CC(=O)OC[C]=O + NC(=O)c1c[c]ccc1, 415
phenyl: NC(=O)c1cccc(C(=O)Cc2ccccc2)c1, NC(=O)c1c[c]ccc1 + O=[C]Cc1ccccc1, 416
hydroxymethyl: NC(=O)c1cccc(C(=O)CCO)c1, NC(=O)c1c[c]ccc1 + O=[C]CCO, 417
methoxycarbonyl: COC(=O)CC(=O)c1cccc(C(N)=O)c1, COC(=O)C[C]=O + NC(=O)c1c[c]ccc1, 420
cyano: N#CCC(=O)c1cccc(C(N)=O)c1, N#CC[C]=O + NC(=O)c1c[c]ccc1, 422